**Vibrations (calculated, gas phase, harmonic)**

C1C[C@@H]2[C@@H](N1)N[C@H]1SCN[C@H]21, C7H13N3S

Frequencies (harmonic, cm-1): 103, 120, 182, 210, 243, 330, 368, 379, 430, 484, 564, 600, 632, 663, 754, 796, 828, 846, 864, 897, 925, 936, 962, 987, 1012, 1025, 1038, 1065, 1097, 1130, 1146, 1192, 1199, 1228, 1238, 1252, 1272, 1281, 1290, 1308, 1330, 1343, 1346, 1378, 1407, 1414, 1416, 1428, 1489, 1495, 1502, 1503, 1519, 2914, 2939, 3024, 3059, 3065, 3077, 3090, 3117, 3135, 3159, 3490, 3501, 3516
Zero-point energy: 553.5 kJ/mol
Entropy at 298.15 K (vibrations below 60 cm^-1 counted as 60): 391.5 J/(mol K)
Rotational constants (GHz): 2.321, 0.656, 0.536

C=CC(C=C)O/C=C/NC(C)=O, C9H13NO2

Frequencies (harmonic, cm-1): 33, 46, 52, 66, 90, 102, 122, 174, 194, 223, 308, 328, 353, 369, 412, 450, 461, 563, 617, 630, 643, 680, 711, 809, 900, 938, 950, 953, 957, 988, 1008, 1015, 1015, 1032, 1057, 1130, 1166, 1203, 1224, 1274, 1299, 1313, 1314, 1325, 1355, 1369, 1407, 1448, 1460, 1478, 1496, 1538, 1689, 1695, 1737, 1749, 3003, 3056, 3134, 3142, 3158, 3159, 3166, 3174, 3184, 3239, 3258, 3267, 3653
Zero-point energy: 541.4 kJ/mol
Entropy at 298.15 K (vibrations below 60 cm^-1 counted as 60): 495.5 J/(mol K)
Rotational constants (GHz): 2.007, 0.408, 0.357

C=CC(C=C)O/C=C\NC(C)=O, C9H13NO2

Frequencies (harmonic, cm-1): 16, 35, 43, 58, 76, 96, 107, 158, 180, 244, 284, 337, 356, 422, 439, 511, 560, 572, 620, 639, 642, 699, 727, 741, 902, 911, 950, 952, 959, 1004, 1011, 1015, 1018, 1042, 1059, 1098, 1158, 1166, 1180, 1240, 1293, 1300, 1312, 1324, 1357, 1398, 1410, 1449, 1460, 1480, 1494, 1533, 1691, 1696, 1746, 1757, 2992, 3058, 3143, 3144, 3148, 3160, 3164, 3173, 3199, 3240, 3257, 3263, 3649
Zero-point energy: 541.4 kJ/mol
Entropy at 298.15 K (vibrations below 60 cm^-1 counted as 60): 498.2 J/(mol K)
Rotational constants (GHz): 1.552, 0.420, 0.368

CN(c1cnc2cccnc2c1)[C@@H]1CC[C@@H](S)CO1, C14H17N3OS

Frequencies (harmonic, cm-1): 17, 38, 51, 80, 134, 152, 191, 195, 204, 231, 249, 260, 276, 297, 329, 370, 396, 418, 435, 448, 474, 493, 521, 534, 545, 575, 604, 618, 692, 736, 756, 784, 791, 833, 850, 866, 906, 916, 923, 943, 950, 963, 974, 994, 998, 1000, 1035, 1051, 1074, 1102, 1123, 1128, 1141, 1153, 1161, 1206, 1211, 1238, 1244, 1256, 1272, 1280, 1306, 1321, 1331, 1345, 1362, 1376, 1384, 1395, 1404, 1419, 1433, 1463, 1465, 1484, 1493, 1495, 1503, 1506, 1525, 1528, 1610, 1642, 1650, 2692, 2975, 3019, 3023, 3026, 3057, 3058, 3100, 3109, 3113, 3126, 3156, 3157, 3164, 3198, 3214, 3224
Zero-point energy: 774.8 kJ/mol
Entropy at 298.15 K (vibrations below 60 cm^-1 counted as 60): 539.4 J/(mol K)
Rotational constants (GHz): 0.914, 0.141, 0.136

CN(c1cnc2cccnc2c1)[C@@H]1CC[C@H](S)CO1, C14H17N3OS

Frequencies (harmonic, cm-1): 29, 40, 53, 77, 95, 131, 159, 180, 195, 206, 215, 263, 288, 310, 339, 354, 392, 423, 440, 464, 487, 497, 537, 544, 568, 594, 612, 624, 688, 716, 765, 782, 789, 832, 837, 875, 898, 907, 918, 932, 948, 956, 973, 976, 998, 1014, 1035, 1051, 1068, 1084, 1115, 1126, 1133, 1142, 1153, 1201, 1212, 1234, 1240, 1260, 1266, 1277, 1317, 1327, 1338, 1350, 1366, 1380, 1390, 1397, 1412, 1418, 1436, 1459, 1473, 1483, 1491, 1501, 1504, 1509, 1524, 1531, 1608, 1642, 1649, 2706, 2976, 2990, 3018, 3036, 3062, 3081, 3089, 3101, 3116, 3118, 3149, 3161, 3163, 3197, 3212, 3222
Zero-point energy: 774.1 kJ/mol
Entropy at 298.15 K (vibrations below 60 cm^-1 counted as 60): 545.8 J/(mol K)
Rotational constants (GHz): 0.888, 0.162, 0.146